# Isomers (computed, gas phase, 298.15 K)

## C12H12ClNO2 (±0.3 kcal/mol)

isomer                          enthalpy above the lowest of these (kcal/mol)
C=C(CO/C=C\c1ccc(Cl)cc1)C(N)=O  0.0
C=C(CO/C=C/c1ccc(Cl)cc1)C(N)=O  1.0

## C6H7ClF2O (±0.5 kcal/mol)

isomer                        enthalpy above the lowest of these (kcal/mol)
O=C1[C@@H](Cl)CC[C@@H]1C(F)F  0.0
C=C(Cl)CO/C=C/C(F)F           37.8

## C12H11BrF3N2O3P (±0.3 kcal/mol)

isomer                                        enthalpy above the lowest of these (kcal/mol)
NC[P@@](C/C=N\O)c1cc(Br)c2occ(OC(F)(F)F)c2c1  0.0
NC[P@@](C/C=N/O)c1cc(Br)c2occ(OC(F)(F)F)c2c1  0.1

## C14H21N3O (±0.3 kcal/mol)

isomer                                          enthalpy above the lowest of these (kcal/mol)
c1cnn(C[C@@H]2CC[C@@H]3CCO[C@@]34N[C@H]4CC2)c1  0.0
c1cnn(C[C@@H]2CC[C@H]3CCO[C@@]34N[C@H]4CC2)c1   2.4
c1cnn(C[C@@H]2CC[C@@H]3CCO[C@]34N[C@@H]4CC2)c1  3.3

## C6H9F3O4 (±0.2 kcal/mol)

isomer                              enthalpy above the lowest of these (kcal/mol)
CC(=O)O[C@@H](O)[C@@H](O)CC(F)(F)F  0.0
CC(=O)O[C@@H](O)[C@H](O)CC(F)(F)F   0.9

## C5H14BP (±0.3 kcal/mol)

isomer       enthalpy above the lowest of these (kcal/mol)
CB(C)CP(C)C  0.0
CCBCP(C)C    14.5

## C10H8N2O (±0.6 kcal/mol)

isomer                     enthalpy above the lowest of these (kcal/mol)
NC(=O)c1cccc2cccnc12       0.0
CC(=O)c1cnc2cnccc2c1       22.2
O/N=C/c1ccc2cccnc2c1       51.7
C#Cc1ccc2nc(OC)[nH]c2c1    55.2
C#CC[C@@](O)(C#N)c1ccncc1  76.0

## C7H9F2NO2 (±0.2 kcal/mol)

isomer                   enthalpy above the lowest of these (kcal/mol)
C=C(C)CC(=O)O/N=C/C(F)F  0.0
C=C(C)CC(=O)O/N=C\C(F)F  2.5